Computed geometry and vibrations (isolated molecules, Å, at the energy minimum)

COC(=O)[C@H]1C=CCC[C@H]1N(C)C, C10H17NO2

Frequencies (harmonic, cm-1): 51, 60, 89, 116, 138, 164, 195, 216, 230, 251, 274, 305, 349, 362, 398, 419, 442, 476, 516, 568, 655, 736, 769, 779, 842, 892, 905, 940, 976, 989, 1002, 1054, 1064, 1070, 1077, 1098, 1111, 1134, 1176, 1184, 1185, 1200, 1214, 1228, 1270, 1271, 1301, 1326, 1344, 1348, 1384, 1392, 1412, 1430, 1443, 1474, 1476, 1482, 1495, 1496, 1501, 1508, 1510, 1513, 1527, 1714, 1794, 2892, 2935, 2942, 3015, 3063, 3063, 3073, 3086, 3094, 3097, 3122, 3146, 3146, 3151, 3157, 3176, 3178
Zero-point energy: 691.7 kJ/mol
Entropy at 298.15 K (vibrations below 60 cm^-1 counted as 60): 478.4 J/(mol K)
Rotational constants (GHz): 0.957, 0.760, 0.522

30
COC(=O)[C@H]1C=CCC[C@H]1N(C)C
C -0.7374 -0.8675 3.5036
O -0.5018 -1.2863 2.1554
C -1.0154 -0.4608 1.2263
O -1.6745 0.5090 1.4981
C -0.6664 -0.9195 -0.1787
C -1.9078 -1.0410 -1.0179
C -2.2269 -0.1823 -1.9842
C -1.3923 1.0123 -2.3227
C -0.3525 1.3259 -1.2512
C 0.3580 0.0559 -0.7955
N 1.4328 0.3120 0.1678
C 2.2274 -0.8895 0.3862
C 2.3216 1.3856 -0.2506
H -0.3320 0.1287 3.6606
H -1.8034 -0.8559 3.7153
H -0.2298 -1.5940 4.1278
H -0.2158 -1.9070 -0.0915
H -2.5571 -1.8809 -0.8049
H -3.1267 -0.3493 -2.5634
H -0.8985 0.8415 -3.2847
H -2.0391 1.8791 -2.4682
H 0.3631 2.0325 -1.6648
H -0.8293 1.7903 -0.3878
H 0.7712 -0.4412 -1.6932
H 3.0290 -0.6620 1.0860
H 2.6791 -1.2593 -0.5480
H 1.6247 -1.6802 0.8221
H 1.8109 2.3435 -0.2371
H 2.7385 1.2197 -1.2567
H 3.1506 1.4407 0.4517

COC(=O)[C@H]1C=CCC[C@@H]1N(C)C, C10H17NO2

Frequencies (harmonic, cm-1): 15, 66, 78, 119, 141, 157, 174, 224, 233, 254, 263, 302, 310, 340, 371, 406, 451, 484, 528, 561, 662, 723, 745, 783, 844, 889, 919, 928, 978, 988, 1008, 1057, 1062, 1070, 1083, 1108, 1116, 1126, 1181, 1186, 1189, 1200, 1212, 1229, 1248, 1269, 1303, 1315, 1346, 1359, 1376, 1398, 1418, 1430, 1446, 1474, 1477, 1484, 1491, 1496, 1497, 1505, 1508, 1512, 1524, 1701, 1796, 2945, 2959, 3020, 3030, 3046, 3061, 3064, 3066, 3073, 3078, 3085, 3122, 3124, 3146, 3155, 3176, 3178
Zero-point energy: 690.6 kJ/mol
Entropy at 298.15 K (vibrations below 60 cm^-1 counted as 60): 482.0 J/(mol K)
Rotational constants (GHz): 0.981, 0.673, 0.477

30
COC(=O)[C@H]1C=CCC[C@@H]1N(C)C
C -3.3258 -1.7993 -1.4609
O -2.1584 -0.9807 -1.5893
C -1.7559 -0.4135 -0.4401
O -2.3313 -0.5596 0.6074
C -0.5305 0.4519 -0.6447
C -0.9418 1.9023 -0.6900
C -0.3105 2.8624 -0.0129
C 0.8997 2.6119 0.8380
C 1.5327 1.2629 0.5153
C 0.4584 0.1775 0.4842
N 0.9346 -1.2035 0.3915
C 1.3633 -1.7169 1.6792
C 1.9732 -1.4079 -0.6026
H -3.5123 -2.2006 -2.4502
H -4.1696 -1.2045 -1.1205
H -3.1448 -2.5988 -0.7477
H -0.0959 0.1729 -1.6071
H -1.7990 2.1510 -1.3039
H -0.6804 3.8783 -0.0770
H 1.6230 3.4159 0.6920
H 0.6134 2.6483 1.8935
H 2.0254 1.3215 -0.4585
H 2.2979 1.0171 1.2535
H -0.1143 0.2390 1.4131
H 1.6129 -2.7725 1.5780
H 2.2490 -1.2002 2.0791
H 0.5509 -1.6237 2.3975
H 1.6641 -1.0101 -1.5674
H 2.1409 -2.4776 -0.7208
H 2.9312 -0.9435 -0.3286

COC(=O)[C@H]1C=CCC[C@@H]1OC(F)(F)F, C9H11F3O3

Frequencies (harmonic, cm-1): 2, 42, 54, 67, 111, 129, 153, 173, 193, 233, 272, 292, 336, 388, 435, 452, 464, 535, 587, 621, 639, 674, 680, 697, 776, 804, 862, 872, 916, 948, 952, 995, 1008, 1018, 1060, 1077, 1091, 1139, 1164, 1184, 1186, 1210, 1219, 1236, 1269, 1272, 1323, 1331, 1353, 1360, 1390, 1396, 1416, 1438, 1480, 1482, 1496, 1498, 1508, 1705, 1788, 3039, 3056, 3063, 3068, 3082, 3115, 3118, 3151, 3165, 3183, 3194
Zero-point energy: 524.5 kJ/mol
Entropy at 298.15 K (vibrations below 60 cm^-1 counted as 60): 502.3 J/(mol K)
Rotational constants (GHz): 0.947, 0.380, 0.324

26
COC(=O)[C@H]1C=CCC[C@@H]1OC(F)(F)F
C 2.8698 2.7231 0.5854
O 1.5266 2.3228 0.2847
C 1.2707 1.0272 0.5027
O 2.0795 0.2491 0.9419
C -0.1537 0.6863 0.1155
C -0.3576 0.9128 -1.3620
C -0.5668 -0.0798 -2.2274
C -0.6120 -1.5266 -1.8395
C -0.0033 -1.7648 -0.4634
C -0.4943 -0.7371 0.5350
O -1.9461 -0.8117 0.5921
C -2.4441 -1.2763 1.7365
F -3.7595 -1.3451 1.6288
F -1.9845 -2.4973 2.0463
F -2.1531 -0.4903 2.7841
H 3.5739 2.1539 -0.0156
H 3.0848 2.5612 1.6380
H 2.9194 3.7775 0.3406
H -0.8007 1.3719 0.6678
H -0.3316 1.9392 -1.7005
H -0.7349 0.1659 -3.2686
H -0.0850 -2.1235 -2.5846
H -1.6511 -1.8645 -1.8540
H -0.2421 -2.7634 -0.1005
H 1.0828 -1.6763 -0.5073
H -0.0873 -0.9341 1.5239

COC(=O)[C@H]1C=CCC[C@H]1[SiH3], C8H14O2Si

Frequencies (harmonic, cm-1): 37, 74, 116, 133, 155, 173, 228, 264, 278, 301, 330, 357, 431, 498, 525, 606, 637, 687, 693, 711, 783, 806, 873, 909, 936, 942, 962, 968, 984, 996, 997, 1035, 1067, 1090, 1112, 1164, 1180, 1186, 1214, 1228, 1257, 1267, 1296, 1332, 1366, 1372, 1387, 1424, 1480, 1485, 1497, 1499, 1509, 1701, 1783, 2197, 2258, 2276, 3001, 3012, 3018, 3033, 3066, 3067, 3085, 3150, 3160, 3182, 3184
Zero-point energy: 538.4 kJ/mol
Entropy at 298.15 K (vibrations below 60 cm^-1 counted as 60): 445.6 J/(mol K)
Rotational constants (GHz): 1.589, 0.707, 0.560

25
COC(=O)[C@H]1C=CCC[C@H]1[SiH3]
C -1.4481 3.6182 0.3038
O -0.8362 2.5565 -0.4395
C -0.9504 1.3466 0.1218
O -1.5446 1.1482 1.1535
C -0.2444 0.2848 -0.6871
C 1.2466 0.5312 -0.6575
C 2.1415 -0.4549 -0.5859
C 1.7714 -1.9075 -0.5579
C 0.3129 -2.1210 -0.9480
C -0.6067 -1.1293 -0.2221
Si -0.5771 -1.4111 1.6576
H -2.5122 3.4323 0.4197
H -0.9914 3.7000 1.2865
H -1.2751 4.5166 -0.2765
H -0.5832 0.4299 -1.7200
H 1.5734 1.5618 -0.7042
H 3.1940 -0.2020 -0.5484
H 1.9598 -2.3104 0.4427
H 2.4270 -2.4627 -1.2312
H 0.0142 -3.1455 -0.7262
H 0.2102 -1.9808 -2.0284
H -1.6397 -1.3265 -0.5238
H 0.3647 -0.5241 2.3653
H -1.9167 -1.3478 2.2624
H -0.0897 -2.8025 1.8434